## Electron affinities of radicals (calculated, isolated molecules, 298.15 K, ±1.9 kJ/mol)

| radical | anion | electron affinity (kJ/mol) |
| --- | --- | --- |
| [N-]=[N+]=CC(=O)[CH]C1CC1 | [N-]=[N+]=CC(=O)[CH-]C1CC1 | 172.4 |
| [CH2]S(=O)CP(C)C | [CH2-]S(=O)CP(C)C | 180.6 |
| CP(C)[CH]S(C)=O | CP(C)[CH-]S(C)=O | 193.5 |
| [O]B(O)C1CC(Cl)N1 | [O-]B(O)C1CC(Cl)N1 | 310.7 |